Isomers (calculated, gas phase, 298.15 K)

C7H12O3S (±0.9 kJ/mol):

isomer,ΔH relative to the lowest isomer listed (kJ/mol)
C[S@](=O)C[C@@H](CC=O)[C@@H]1CO1,1
C[S@](=O)C[C@@H](CC=O)[C@H]1CO1,1
C[S@](=O)C[C@H](CC=O)[C@H]1CO1,1
C[S@](=O)C[C@H](CC=O)[C@@H]1CO1,0

C10H22BO2P (±1 kJ/mol):

isomer,ΔH relative to the lowest isomer listed (kJ/mol)
C[C@H](C1CCCC1)[C@H](B(O)O)P(C)C,0
C[C@H](C1CCCC1)[C@@H](B(O)O)P(C)C,12

C6H10OS (±0.8 kJ/mol):

isomer,ΔH relative to the lowest isomer listed (kJ/mol)
S[C@H]1CC[C@@H]1[C@@H]1CO1,4
S[C@H]1CC[C@H]1[C@@H]1CO1,10
S[C@H]1CC[C@@H]1[C@H]1CO1,0
S[C@H]1CC[C@H]1[C@H]1CO1,4

C18H19N3S (±1.3 kJ/mol):

isomer,ΔH relative to the lowest isomer listed (kJ/mol)
C(=N/c1cc2c(c3ncncc13)CCC2)/[C@H]1C[C@H]2SCC[C@@H]12,7
C(=N/c1cc2c(c3ncncc13)CCC2)/[C@H]1C[C@@H]2SCC[C@H]12,0
C(=N/c1cc2c(c3ncncc13)CCC2)/[C@H]1C[C@@H]2SCC[C@@H]12,87

C8H16N2O (±0.9 kJ/mol):

isomer,ΔH relative to the lowest isomer listed (kJ/mol)
NC[C@H]1CCC[C@H](C(N)=O)C1,1
NC[C@H]1CCC[C@@H](C(N)=O)C1,0

C4H7NOSi (±0.7 kJ/mol):

isomer,ΔH relative to the lowest isomer listed (kJ/mol)
C#CC/C([SiH3])=N\O,0
C#CC/C([SiH3])=N/O,2

C8H10F3NO (±2 kJ/mol):

isomer,ΔH relative to the lowest isomer listed (kJ/mol)
C=C[C@H](N/C=C/C(F)(F)F)C(C)=O,104
N#C[C@H]1CCOC[C@H](C(F)(F)F)C1,47
CC(C)(C)c1cc(C(F)(F)F)no1,116
N#CC[C@H]1CC[C@H](OC(F)(F)F)C1,0

C8H15N (±0.8 kJ/mol):

isomer,ΔH relative to the lowest isomer listed (kJ/mol)
CC/C(=N\C)C1CCC1,0
CC/C(=N/C)C1CCC1,2